# Conformers of Cc1ccnn1C(=O)OCNC[C@]12CCCO[C@@H]1CC2, calculated (isolated molecules, atoms numbered as in the SMILES, hydrogens last, from a machine-learned potential, ±0.1 kcal/mol)

| conformer | shape | ΔE (kcal/mol) |
| --- | --- | --- |
| 1 | N5-N6-C7-O8 -178°; N6-C7-O9-C10 -177°; C7-O9-C10-N11 68°; O9-C10-N11-C12 56°; C10-N11-C12-C13 179°; C12 on C13 axial; C20 on C13 equatorial; C19 on C18 equatorial | 0.00 |
| 2 | N5-N6-C7-O8 -177°; N6-C7-O9-C10 -172°; C7-O9-C10-N11 72°; O9-C10-N11-C12 57°; C10-N11-C12-C13 176°; C12 on C13 axial; C20 on C13 equatorial; C19 on C18 equatorial | 2.00 |
| 3 | N5-N6-C7-O8 170°; N6-C7-O9-C10 172°; C7-O9-C10-N11 -172°; O9-C10-N11-C12 54°; C10-N11-C12-C13 63°; C12 on C13 axial; C20 on C13 equatorial; C19 on C18 equatorial | 2.16 |
| 4 | N5-N6-C7-O8 180°; N6-C7-O9-C10 178°; C7-O9-C10-N11 -173°; O9-C10-N11-C12 60°; C10-N11-C12-C13 174°; C12 on C13 axial; C20 on C13 equatorial; C19 on C18 equatorial | 2.83 |
| 5 | N5-N6-C7-O8 -3°; N6-C7-O9-C10 179°; C7-O9-C10-N11 -179°; O9-C10-N11-C12 63°; C10-N11-C12-C13 -178°; C12 on C13 axial; C20 on C13 equatorial; C19 on C18 equatorial | 3.73 |